**Acidities, computed (gas phase, 298.15 K, ±2 kJ/mol)**

NCCC(Cl)Cc1ccccc1:

ion formed: atom, deprotonation enthalpy (kJ/mol)
- [NH-]CCC(Cl)Cc1ccccc1: N, 1605

N#CC1COC(C#N)C1:

- N#C[C-]1COC(C#N)C1: C, 1482
- N#C[C-]1CC(C#N)CO1: C, 1513

C#CCNC(=O)NCCc1ccccc1:

- C#CC[N-]C(=O)NCCc1ccccc1: N, 1471
- C#CCNC(=O)[N-]CCc1ccccc1: N, 1482
- [C-]#CCNC(=O)NCCc1ccccc1: C, 1535